Enthalpies of isomers, computed (gas phase, 298.15 K):

**C9H16N2O2S2 (±0.011 eV)**

isomer: ΔH relative to the lowest isomer listed (eV)
O=C[C@@H]1CSC[C@@H]2NCCSC[C@@]12NO: 0.019
O=C[C@@H]1CSC[C@@H]2NCCSC[C@]12NO: 0.000
O=C[C@@H]1CSC[C@H]2NCCSC[C@]12NO: 0.045
O=C[C@@H]1CSC[C@H]2NCCSC[C@@]12NO: 0.065

**C6H7NO2 (±0.018 eV)**

CC(=O)c1coc(C)n1: 0.174
c1occ2c1COCN2: 1.568
COc1ncccc1O: 0.288
C[C@@H]1C[C@H](C#N)C(=O)O1: 0.000
N=C(CO)c1ccco1: 1.030
COCC(=O)/C=C/C#N: 1.648
C=Cc1coc(OC)n1: 1.240
C#CC[C@@](O)(C#N)CO: 2.277

**C13H23NO3S2 (±0.013 eV)**

O=S(=O)(N[C@@]12CCCC[C@H]1CSC2)[C@H]1CCCOC1: 0.000
O=S(=O)(N[C@@]12CCCC[C@@H]1CSC2)[C@H]1CCCOC1: 0.216
O=S(=O)(N[C@@]12CCCC[C@H]1CSC2)[C@@H]1CCCOC1: 0.015
O=S(=O)(N[C@@]12CCCC[C@@H]1CSC2)[C@@H]1CCCOC1: 0.003

**C6H13B2F2NO6S (±0.012 eV)**

O=S(=O)(NB(O)O)[C@@H]1C[C@H](B(O)O)C[C@H]1C(F)F: 0.044
O=S(=O)(NB(O)O)[C@@H]1C[C@H](B(O)O)C[C@@H]1C(F)F: 0.087
O=S(=O)(NB(O)O)[C@@H]1C[C@@H](B(O)O)C[C@H]1C(F)F: 0.000
O=S(=O)(NB(O)O)[C@@H]1C[C@@H](B(O)O)C[C@@H]1C(F)F: 0.282

**C7H11ClO (±0.008 eV)**

C=C(CC)CO/C=C/Cl: 0.027
C=C(CC)CO/C=C\Cl: 0.000

**C8H14O (±0.018 eV)**

C/C=C/[C@@H](O)C1CCC1: 0.000
CC/C=C/OCC1CC1: 0.462
CC/C=C/[C@@H](O)C1CC1: 0.136
C=COC/C=C/C(C)C: 0.112
CCO/C=C/C1CCC1: 0.316

**C13H13NO3S (±0.012 eV)**

C=C[C@@H](O/C=C\c1ccc(C#N)cc1)S(C)(=O)=O: 0.000
C=C[C@@H](O/C=C/c1ccc(C#N)cc1)S(C)(=O)=O: 0.026

**C7H11N7O2 (±0.011 eV)**

CC(C)(CC#N)NN(/C=N\O)c1nnon1: 0.079
CC(C)(CC#N)NN(/C=N/O)c1nnon1: 0.000